Conformers, calculated (gas phase, atoms numbered as in the SMILES, hydrogens last, ±0.4 kJ/mol)

**C[C@@]1([C@H](O)S)C[C@](N)(C(F)(F)F)C1(F)F**

conformer,shape,ΔE (kJ/mol)
1,C1-C2-C3-O4 65°; C2-C3-O4-H20 -176°; C2-C3-S5-H21 66°; C6-C7-N8-H24 165°; C6-C7-C9-F10 -44°,0.0
2,C1-C2-C3-O4 70°; C2-C3-O4-H20 -81°; C2-C3-S5-H21 -165°; C6-C7-N8-H24 -75°; C6-C7-C9-F10 76°,2.0
3,C1-C2-C3-O4 67°; C2-C3-O4-H20 -176°; C2-C3-S5-H21 68°; C6-C7-N8-H24 46°; C6-C7-C9-F10 -172°,7.2
4,C1-C2-C3-O4 -66°; C2-C3-O4-H20 -170°; C2-C3-S5-H21 61°; C6-C7-N8-H24 -74°; C6-C7-C9-F10 75°,7.8
5,C1-C2-C3-O4 174°; C2-C3-O4-H20 -173°; C2-C3-S5-H21 61°; C6-C7-N8-H24 166°; C6-C7-C9-F10 -168°,10.2

**C[C@@]1([C@H](O)c2c[nH]cc2F)CSCC[C@@H]1CN1CCCCCC1**

conformer,shape,ΔE (kJ/mol)
1,C1-C2-C3-O4 58°; C2-C3-O4-H28 -173°; C2-C3-C5-C6 66°; C14-C15-C16-N17 46°; C15-C16-N17-C18 -169°; C1 on C2 axial; C3 on C2 equatorial; C16 on C15 axial,0.0
2,C1-C2-C3-O4 173°; C2-C3-O4-H28 75°; C2-C3-C5-C6 94°; C14-C15-C16-N17 155°; C15-C16-N17-C18 -62°; C1 on C2 axial; C3 on C2 equatorial; C16 on C15 axial; hydrogen bond O4-H···N17 1.74 Å,3.1
3,C1-C2-C3-O4 59°; C2-C3-O4-H28 -171°; C2-C3-C5-C6 67°; C14-C15-C16-N17 47°; C15-C16-N17-C18 66°; C1 on C2 axial; C3 on C2 equatorial; C16 on C15 axial,5.1
4,C1-C2-C3-O4 65°; C2-C3-O4-H28 -81°; C2-C3-C5-C6 -97°; C14-C15-C16-N17 46°; C15-C16-N17-C18 66°; C1 on C2 axial; C3 on C2 equatorial; C16 on C15 axial,8.8
5,C1-C2-C3-O4 61°; C2-C3-O4-H28 -170°; C2-C3-C5-C6 -110°; C14-C15-C16-N17 43°; C15-C16-N17-C18 -159°; C1 on C2 axial; C3 on C2 equatorial; C16 on C15 axial,11.9

**CC1(C)C[C@@H](COc2ccccc2)CO1**

conformer,shape,ΔE (kJ/mol)
1,C4-C5-C6-O7 -179°; C5-C6-O7-C8 -177°; C6-O7-C8-C9 180°,0.0
2,C4-C5-C6-O7 178°; C5-C6-O7-C8 180°; C6-O7-C8-C9 -178°,1.7
3,C4-C5-C6-O7 55°; C5-C6-O7-C8 -177°; C6-O7-C8-C9 177°,1.9
4,C4-C5-C6-O7 178°; C5-C6-O7-C8 -179°; C6-O7-C8-C9 -180°,2.5
5,C4-C5-C6-O7 -65°; C5-C6-O7-C8 179°; C6-O7-C8-C9 -180°,2.9